**Calculated conformers of N#Cc1nc(Sc2nnc(C(F)F)[nH]2)co1 (isolated molecules, atoms numbered as in the SMILES, hydrogens last, ±0.1 kcal/mol)**

{"conformer": "1", "shape": "N4-C5-S6-C7 52°; C5-S6-C7-N8 144°; N9-C10-C11-F12 -121°; hydrogen bond N14-H···N4 2.22 Å", "relative_energy_kcal_per_mol": 0.00}
{"conformer": "2", "shape": "N4-C5-S6-C7 180°; C5-S6-C7-N8 -2°; N9-C10-C11-F12 119°", "relative_energy_kcal_per_mol": 0.98}